Conformers (computed, isolated molecules, atoms numbered as in the SMILES, hydrogens last, ±0.4 kJ/mol)

**CC(C)C[C@](C)(CC#N)[C@@H]1O[C@H](OC(F)(F)F)c2nncnc2S1**

| conformer | shape | relative energy (kJ/mol) |
| --- | --- | --- |
| 1 | C1-C2-C4-C5 171°; C2-C4-C5-C6 -165°; C4-C5-C7-C8 -174°; C4-C5-C10-O11 72°; O11-C12-O13-C14 90° | 0.0 |
| 2 | C1-C2-C4-C5 -63°; C2-C4-C5-C6 84°; C4-C5-C7-C8 -169°; C4-C5-C10-O11 64°; O11-C12-O13-C14 92° | 0.5 |
| 3 | C1-C2-C4-C5 96°; C2-C4-C5-C6 -58°; C4-C5-C7-C8 62°; C4-C5-C10-O11 172°; O11-C12-O13-C14 94° | 2.1 |
| 4 | C1-C2-C4-C5 102°; C2-C4-C5-C6 178°; C4-C5-C7-C8 -176°; C4-C5-C10-O11 66°; O11-C12-O13-C14 91° | 3.2 |
| 5 | C1-C2-C4-C5 -173°; C2-C4-C5-C6 -75°; C4-C5-C7-C8 60°; C4-C5-C10-O11 174°; O11-C12-O13-C14 95° | 4.3 |

**CC(C)C[C@](C)(C/N=N/c1ccn[nH]1)C1CCCC1**

| conformer | shape | relative energy (kJ/mol) |
| --- | --- | --- |
| 1 | C1-C2-C4-C5 -64°; C2-C4-C5-C6 80°; C4-C5-C7-N8 -58°; C5-C7-N8-N9 -120°; N8-N9-C10-C11 -178° | 0.0 |
| 2 | C1-C2-C4-C5 138°; C2-C4-C5-C6 51°; C4-C5-C7-N8 -68°; C5-C7-N8-N9 107°; N8-N9-C10-C11 -180° | 1.5 |
| 3 | C1-C2-C4-C5 173°; C2-C4-C5-C6 86°; C4-C5-C7-N8 -172°; C5-C7-N8-N9 -118°; N8-N9-C10-C11 -180° | 2.5 |
| 4 | C1-C2-C4-C5 175°; C2-C4-C5-C6 -166°; C4-C5-C7-N8 52°; C5-C7-N8-N9 -136°; N8-N9-C10-C11 0° | 4.7 |
| 5 | C1-C2-C4-C5 -74°; C2-C4-C5-C6 -171°; C4-C5-C7-N8 175°; C5-C7-N8-N9 -120°; N8-N9-C10-C11 -178° | 6.3 |